Geometry, calculated (gas phase, Å, at the energy minimum)

38
C11H14F3N5O4S
C -2.3846 0.8714 -0.9091
F 1.6810 -3.6092 -0.4352
H 1.8483 1.7500 -2.2317
C 1.8460 0.8802 -0.3777
H -1.3747 1.6960 2.4768
H 3.9604 1.3832 -0.1678
O -1.8074 1.1117 -3.0183
H 0.9656 -2.0147 1.3553
O -1.1825 -0.6309 1.2291
N -1.0447 0.6781 -0.6438
H 3.6323 -2.0690 0.3287
C 1.0021 -0.0627 0.5014
F 0.0805 -2.3251 -1.0950
O 3.0655 -1.9883 2.3039
H -2.2670 1.3478 -3.8268
C -4.4726 0.0178 0.0297
C 1.3413 -2.3398 -0.6643
H 3.9736 -1.9210 2.6111
H 3.6502 -0.1388 -1.0119
H 1.6843 1.8833 0.0182
H 1.1632 0.2992 1.5193
N 1.4467 0.9382 -1.7833
S -2.2046 2.5780 1.8986
C -4.5553 1.0148 1.9086
C -3.3801 1.4216 1.3409
O 3.5313 -0.1651 1.0515
H -0.3817 0.9416 -1.3801
H 1.7518 0.1208 -2.2938
H -4.9457 1.3178 2.8639
C 3.3276 0.4993 -0.1826
C 3.0125 -1.4805 1.0167
N -2.8451 1.1544 -2.0720
N -3.3360 0.7717 0.1109
C 1.5318 -1.5018 0.5787
N -5.2253 0.1370 1.0913
F 2.1056 -1.9249 -1.7008
C -0.5243 -0.0494 0.3937
H -4.6697 -0.5928 -0.8340

Structure: N[C@@H]1CO[C@@H](O)[C@H](C(F)(F)F)[C@@H]1C(=O)N/C(=N\O)n1cncc1S

26
C9H15NO
C -3.3666 0.0962 0.3686
H -2.9221 -0.8842 -1.5789
C -2.5274 -0.6975 -0.5921
H 0.0670 -0.4534 -1.4269
H 0.6927 -1.6161 0.7463
C 0.8462 -0.0370 -0.7880
H 2.6495 -2.9217 -0.0466
C 1.4090 -1.0864 0.1312
C 2.5930 -1.8837 -0.3357
H -1.1006 1.8685 1.2319
C 1.0147 2.2488 0.0114
H -4.3284 0.4501 0.0330
H 2.9858 -1.6621 -1.3174
C -2.1381 0.7107 -0.2382
O 2.1016 2.4405 -0.5013
H -1.9252 -1.4969 -0.1834
N 0.2959 1.1034 -0.0698
H 1.6405 0.3540 -1.4218
C 2.7618 -0.8398 0.7346
H 3.2496 0.0843 0.4608
H 0.4988 3.0232 0.5994
H 2.9394 -1.1769 1.7439
C -0.9511 0.9557 0.6532
H -2.2970 1.4635 -0.9988
H -0.8680 0.1328 1.3711
H -3.3210 -0.1759 1.4134

Structure: O=CN(CC1CC1)CC1CC1

44
C15H27NS
C 0.2174 0.3341 -1.1685
H -2.9606 2.9668 -1.3432
H 0.3158 2.3730 -2.9216
H 1.7904 0.6409 1.2275
C 1.3285 -1.3167 0.4110
H 2.2723 -1.2270 -0.1392
C 0.7008 -0.9628 4.4619
N -0.6991 0.5626 -2.3106
C 0.1763 -1.0497 -0.5544
C 1.3972 0.6500 -2.1099
H -2.4769 0.1907 -0.2578
H 0.3085 -0.0714 1.8418
H -0.2820 -0.6347 4.1291
H 3.1216 -1.0075 2.5535
H 2.0047 -2.6542 3.9752
H -0.7642 -1.2062 -0.0192
H -3.8864 0.6440 -1.2122
H 0.8437 -3.4223 0.1763
H 0.6426 -1.2645 5.5044
C -2.8668 0.2629 -1.2734
H 0.1206 1.1077 -0.3969
C -1.9516 2.5694 -1.4530
H -2.0213 1.9784 -4.1460
H 1.5184 1.0706 3.9051
H -2.7055 0.3557 -3.9869
S 0.2050 -2.9145 2.4012
H 0.4117 1.0503 -4.1070
H 2.6545 0.0037 4.7520
H 2.2443 -3.1366 1.1994
C 1.3161 -1.9746 3.4738
C 1.2561 -2.7587 0.9355
H 0.2054 -1.7730 -1.3739
C 1.8136 0.0342 4.0620
C 1.3421 -0.2971 1.5614
H -2.8875 -0.7357 -1.7083
C 2.0761 -0.8047 2.7887
H 2.1833 1.2968 -1.7303
H -3.6247 1.7712 -3.4409
H 1.8315 -0.2577 -2.5250
C 0.3567 1.2858 -3.0451
C -2.0101 1.1925 -2.1251
C -2.6292 1.3326 -3.5110
H -1.3789 3.2848 -2.0427
H -1.5105 2.5106 -0.4578

Structure: CC(C)(C)N1CC[C@@H]1C[C@@H]1CS[C@@H]2CC[C@@H]2C1

44
C15H27NS
H -1.5596 1.6705 -2.3354
H -0.0980 -1.5928 -0.9777
H 2.6583 -0.2954 2.7212
H -0.1483 -1.5560 2.7460
C -1.2500 -2.5655 -3.7639
S -0.3974 1.0891 -4.3473
H -0.3914 -1.7920 -5.6279
C -0.5861 -0.9012 -1.6671
H 0.5363 -1.4420 -3.3991
C -0.5060 1.5011 -2.5753
H -1.6973 0.3379 2.1337
H -1.9502 0.7463 3.8279
H -2.1723 -1.7559 -5.6977
C -0.5123 -1.3850 -3.0924
C 0.0020 1.0698 -0.1784
H -1.3668 1.9831 2.6982
H 1.1835 -1.2818 3.8766
H -2.2311 -0.2715 -3.7192
H -2.2471 -2.7094 -3.3478
C -1.3099 0.9284 2.9646
H -1.0439 1.0891 0.1382
H 0.0111 2.4537 -2.4642
H 0.5441 2.3937 4.3125
H 1.6395 1.0759 4.7487
C 2.3787 0.4357 0.6765
H 0.5451 -0.7316 0.8963
H 1.1451 0.3545 -1.8515
H -0.4818 -1.1867 4.4330
C 0.0886 0.4822 -1.5893
H 2.9101 -0.4219 0.2739
C 0.1281 0.5409 3.2890
C 0.6053 1.3236 4.5069
C 2.4201 0.6371 2.1991
H -0.7364 -3.5220 -3.8245
H 3.0467 1.4358 2.5931
N 0.9777 0.9493 2.1656
H 2.6563 1.3345 0.1289
H -0.0087 1.0859 5.3756
C 0.1806 -0.9600 3.5976
H 0.3492 2.1064 -0.1837
H -1.6322 -0.8117 -1.3529
C -1.3056 -1.6816 -5.0466
C -1.2231 -0.4804 -4.0914
C 0.8491 0.3198 0.8304

Structure: CC(C)(C)N1CC[C@@H]1C[C@@H]1CS[C@H]2CC[C@@H]2C1

43
C14H22N2O4S
O 1.6868 -0.3380 3.2981
H -2.2641 0.2810 1.5134
C 0.0777 2.7479 -1.6478
H -0.6884 0.3883 -2.0317
C -3.3960 0.8838 -0.2534
C 3.2251 -2.5502 -1.7873
H 0.0356 -2.6635 0.2269
C -2.2950 1.1076 0.8039
H -4.0671 0.0808 0.0499
C 0.2835 -0.7237 1.1358
H -0.7442 5.1453 1.9762
H 1.1451 0.9916 0.1978
S 1.7963 -1.0332 2.0488
O 1.5042 -0.5769 -1.7638
C 0.2585 0.7635 0.7897
H -0.3376 2.3352 -2.5640
C 0.0980 -1.6247 -0.0957
N -2.7214 0.5257 -1.5208
C 1.2677 -1.5215 -1.0537
H -2.4347 2.0207 1.3777
C -1.2257 -1.2462 -0.7703
C -0.7628 4.3744 1.2484
C -1.3339 0.2225 -1.1757
O 2.9105 -0.7731 1.1800
N -0.8476 2.5380 -0.5300
H 0.2008 3.8183 -1.7807
H 1.0568 2.2970 -1.4739
H 0.3097 1.3539 1.7051
H -4.0000 1.7759 -0.4018
H -2.7206 1.3431 -2.1156
O 2.0148 -2.6329 -1.0205
H 2.9974 -2.3498 -2.8303
H -0.5097 -0.9609 1.8490
C -0.9921 1.1586 -0.0014
H -1.3871 -1.8597 -1.6566
H 3.8498 -1.7560 -1.3876
H -2.0342 -1.4857 -0.0752
C -0.7901 3.5021 0.4130
H 2.6331 -2.9405 3.0284
H 3.7060 -3.5149 -1.6758
H 1.8683 -3.3203 1.4599
H 0.8563 -3.0164 2.9223
C 1.7701 -2.7669 2.3892

Structure: C#CN(C)[C@@]12CCN[C@@H]1C[C@@H](C(=O)OC)[C@@H](S(C)(=O)=O)C2

43
C14H22N2O4S
S -1.6878 1.8692 -2.1357
H -1.8820 0.1217 -3.7262
H 0.4197 2.4358 2.3472
H 1.7687 -4.0905 -0.6906
H 0.1219 0.0285 -2.6924
C -2.7960 -0.4073 2.1868
C 0.3696 -1.6317 2.2726
C 2.3308 1.4129 2.3102
C -1.0041 0.6997 -0.9736
H 0.4242 -4.1056 -1.8673
H 2.0227 -0.6464 0.6363
H -0.2983 -2.4694 2.4521
C -2.5579 0.8495 -3.2867
H 0.6789 -1.2224 3.2387
H 2.3155 -0.1156 -1.6213
C 1.5078 0.4256 -1.1338
N -0.3529 -0.6506 1.4589
C 0.3418 0.6240 1.1513
H -0.0086 2.3684 -0.0132
C 1.6659 0.3478 0.3766
H -2.9359 1.5263 -4.0495
C -1.6386 -0.5097 1.8586
H -1.4448 1.8095 0.8220
H 2.4918 2.1986 0.4402
O -2.6516 2.6742 -1.4420
H 1.5741 1.4660 -1.4605
H 0.4135 0.9755 3.3205
H 1.2443 -1.9958 1.7422
C -0.0984 -1.5807 -1.4063
H 0.0791 -3.8644 -0.1476
H -3.3741 0.3564 -2.7672
H -3.8176 -0.3217 2.4586
H 2.7443 0.5391 2.8181
C 0.1542 -0.0984 -1.6067
C 0.7992 1.4151 2.4009
H -1.8282 0.0303 -0.7257
H 2.7951 2.2979 2.7385
N 2.6498 1.2993 0.8842
O -1.1740 -2.0970 -1.5782
O -0.5996 2.5075 -2.8277
C 0.7983 -3.6778 -0.9413
C -0.5684 1.4742 0.2719
O 1.0077 -2.2677 -1.0928

Structure: C#CN(C)[C@@]12CCN[C@@H]1C[C@@H](C(=O)OC)[C@H](S(C)(=O)=O)C2